# Calculated reaction enthalpies from bond strengths (isolated molecules, 298.15 K, bond dissociation enthalpies in kJ/mol, ±2 kJ/mol)

FC(F)c1cnncn1 + BrBr (bromine) -> FC(F)Br + Brc1cnncn1; broken C-C in FC(F)c1cnncn1 406.9, Br-Br in BrBr (bromine) 192.5; formed C-Br in FC(F)Br 292.7, C-Br in Brc1cnncn1 312.9; ΔH 599.4 - 605.6 = -6.2 kJ/mol